Reaction enthalpies from bond strengths (calculated, isolated molecules, 298.15 K, bond dissociation enthalpies in kcal/mol, from a machine-learned potential, ±0.6 kcal/mol)

CC(=O)c1ccc2ccc(C(=O)O)cc2n1 + hydrogen, [H][H] -> O=C(O)c1ccc2cccnc2c1 + acetaldehyde, CC=O: ΔH 1.8 kcal/mol
  broken: C-C in CC(=O)c1ccc2ccc(C(=O)O)cc2n1 93.2, H-H in hydrogen, [H][H] 104.1
  formed: C-H in O=C(O)c1ccc2cccnc2c1 106.4, C-H in acetaldehyde, CC=O 89.1